Calculated positions (Å), relaxed molecules. Atoms in the order of the SMILES, hydrogens last

atom x y z
C1 -2.200 0.113 -1.185
C2 -0.898 0.500 -0.543
O3 -0.132 1.280 -1.082
C4 -0.620 -0.125 0.774
N5 0.276 0.515 1.750
C6 0.752 -0.668 1.068
C7 1.914 -0.568 0.085
O8 2.380 0.743 -0.118
H9 -2.307 -0.971 -1.200
H10 -2.250 0.513 -2.193
H11 -3.024 0.510 -0.591
H12 -1.464 -0.632 1.221
H13 0.723 1.316 1.305
H14 0.763 -1.558 1.685
H15 1.644 -1.045 -0.861
H16 2.748 -1.126 0.506
H17 1.696 1.203 -0.623

SMILES: CC(=O)[C@@H]1N[C@@H]1CO

---

atom x y z
C1 -0.936 -4.343 0.150
C2 -1.600 -3.366 -0.100
C3 -2.473 -2.297 -0.435
C4 -2.237 -0.986 -0.276
C5 -0.987 -0.433 0.287
O6 -0.027 -1.074 0.632
O7 -1.083 0.907 0.370
C8 0.075 1.598 0.881
C9 0.959 2.066 -0.229
C10 1.973 1.124 -0.811
C11 2.419 2.256 0.070
H12 -0.318 -5.171 0.388
H13 -3.427 -2.591 -0.857
H14 -2.991 -0.269 -0.565
H15 0.617 0.933 1.551
H16 -0.331 2.435 1.444
H17 0.505 2.777 -0.906
H18 2.003 0.126 -0.403
H19 2.176 1.201 -1.868
H20 2.922 3.094 -0.386
H21 2.760 2.009 1.065

SMILES: C#C/C=C\C(=O)OCC1CC1

---

atom x y z
C1 4.267 -0.599 -0.801
C2 2.986 -0.302 -1.006
C3 1.947 -0.217 0.083
C4 1.389 1.175 0.164
C5 0.110 1.484 -0.046
C6 -0.935 0.469 -0.393
C7 -2.142 0.609 0.519
O8 -2.249 1.392 1.426
O9 -3.109 -0.256 0.168
C10 -4.288 -0.186 0.977
C11 -0.409 -0.940 -0.371
C12 0.870 -1.237 -0.149
H13 4.643 -0.803 0.193
H14 4.972 -0.645 -1.619
H15 2.628 -0.099 -2.011
H16 2.453 -0.447 1.028
H17 2.095 1.962 0.401
H18 -0.220 2.509 0.043
H19 -1.323 0.670 -1.399
H20 -4.741 0.797 0.900
H21 -4.044 -0.386 2.017
H22 -4.954 -0.948 0.586
H23 -1.127 -1.728 -0.553
H24 1.184 -2.274 -0.159

SMILES: C=C[C@H]1C=C[C@H](C(=O)OC)C=C1

---

atom x y z
C1 2.403 0.123 3.978
O2 2.268 -0.718 2.849
C3 1.229 -0.462 2.013
C4 1.139 -1.286 0.889
C5 0.117 -1.104 -0.025
C6 -0.839 -0.101 0.163
C7 -1.915 0.152 -0.849
N8 -2.391 -1.041 -1.570
C9 -1.857 -0.694 -2.774
O10 -1.713 -1.282 -3.819
C11 -1.463 0.692 -2.248
C12 -0.035 1.159 -2.412
N13 0.658 0.503 -3.370
O14 0.417 2.060 -1.734
C15 -0.741 0.706 1.286
C16 0.283 0.538 2.214
H17 2.536 1.164 3.680
H18 1.536 0.042 4.636
H19 3.288 -0.220 4.502
H20 1.883 -2.057 0.752
H21 0.066 -1.748 -0.893
H22 -2.725 0.729 -0.407
H23 -2.678 -1.942 -1.224
H24 -2.125 1.474 -2.621
H25 0.204 -0.185 -3.950
H26 1.586 0.818 -3.585
H27 -1.468 1.493 1.442
H28 0.331 1.188 3.074

SMILES: COc1ccc([C@@H]2NC(=O)[C@@H]2C(N)=O)cc1

---

atom x y z
C1 0.426 -1.745 -4.599
O2 -0.284 -2.179 -3.452
C3 -0.160 -1.432 -2.331
C4 0.625 -0.286 -2.229
C5 0.677 0.407 -1.024
C6 -0.045 -0.029 0.082
C7 0.003 0.695 1.343
C8 -0.581 0.504 2.560
C9 -0.096 1.584 3.328
C10 -0.382 1.912 4.751
O11 -1.116 1.251 5.430
O12 0.245 3.000 5.215
N13 0.707 2.361 2.644
O14 0.775 1.807 1.385
C15 -0.829 -1.184 -0.032
C16 -0.887 -1.879 -1.222
H17 0.103 -0.749 -4.905
H18 1.501 -1.742 -4.418
H19 0.191 -2.458 -5.381
H20 1.195 0.076 -3.070
H21 1.287 1.295 -0.949
H22 -1.249 -0.272 2.880
H23 0.781 3.375 4.502
H24 -1.398 -1.537 0.816
H25 -1.489 -2.770 -1.323

SMILES: COc1ccc(-c2cc(C(=O)O)no2)cc1

---

atom x y z
N1 -1.465 -0.725 -2.840
C2 -0.458 -0.672 -2.273
C3 0.792 -0.600 -1.516
C4 0.515 -0.547 -0.015
Br5 2.246 -0.577 0.890
C6 -0.274 0.680 0.391
C7 -0.633 0.697 1.854
F8 -1.367 -0.407 2.155
F9 -1.408 1.780 2.110
H10 1.399 -1.471 -1.754
H11 1.346 0.287 -1.825
H12 0.013 -1.453 0.310
H13 0.283 1.588 0.157
H14 -1.212 0.696 -0.169
H15 0.223 0.723 2.525

SMILES: N#CC[C@@H](Br)CC(F)F